## Isomers, calculated (isolated molecules, 298.15 K)

### C10H16O2 (±0.2 kcal/mol)

| isomer | enthalpy above the lowest of these (kcal/mol) |
| --- | --- |
| CC(C)(C)C/C=C/C(=O)CC=O | 0.0 |
| CC(C)(C)C/C=C\C(=O)CC=O | 3.4 |

### C11H16N4O2S (±0.3 kcal/mol)

| isomer | enthalpy above the lowest of these (kcal/mol) |
| --- | --- |
| CC(=O)N/C(C[C@H]1CCCCc2nsnc21)=N\O | 0.0 |
| CC(=O)N/C(C[C@H]1CCCCc2nsnc21)=N/O | 2.1 |

### C8H8N6O2S2 (±0.8 kcal/mol)

| isomer | enthalpy above the lowest of these (kcal/mol) |
| --- | --- |
| O=Cc1cc(NC(=O)NCSc2nnns2)c[nH]1 | 0.0 |
| O=S(=O)(Nc1cnc[nH]1)[C@H]1CSc2nnncc21 | 29.8 |
| CC(=O)/C(=N/O)c1n[nH]nc1SCc1cnsn1 | 41.5 |

### C9H14O3 (±0.2 kcal/mol)

| isomer | enthalpy above the lowest of these (kcal/mol) |
| --- | --- |
| CC(C)(C)/C(O)=C/C(=O)CC=O | 0.0 |
| CC(C)(C)/C(O)=C\C(=O)CC=O | 14.8 |